**Deprotonation enthalpy by substituent, computed (gas phase, 298.15 K, ±0.5 kcal/mol)**

{"substituent": "acetamido", "molecule": "COC(=O)CC(CC=O)NC(C)=O", "product": "COC(=O)CC([CH-]C=O)NC(C)=O", "deprotonation_enthalpy_kcal_per_mol": 345.7}
{"substituent": "cyano", "molecule": "COC(=O)CC(C#N)CC=O", "product": "COC(=O)CC(C#N)[CH-]C=O", "deprotonation_enthalpy_kcal_per_mol": 345.8}
{"substituent": "difluoromethyl", "molecule": "COC(=O)CC(CC=O)C(F)F", "product": "COC(=O)CC([CH-]C=O)C(F)F", "deprotonation_enthalpy_kcal_per_mol": 350.7}
{"substituent": "methoxy", "molecule": "COC(=O)CC(CC=O)OC", "product": "COC(=O)CC([CH-]C=O)OC", "deprotonation_enthalpy_kcal_per_mol": 351.9}
{"substituent": "H", "molecule": "COC(=O)CCCC=O", "product": "COC(=O)CC[CH-]C=O", "deprotonation_enthalpy_kcal_per_mol": 358.9}